## Geometry, calculated (isolated molecules, Å, at the energy minimum)

28
C11H13ClO3
Cl 3.2515 -1.4543 4.1831
C 0.0298 -1.3403 1.8316
O -1.5593 3.3753 -0.6881
O -1.0076 -0.1719 -2.6009
H -1.2598 3.7068 -2.7707
C -0.8363 1.0216 -0.5113
C 1.9434 -1.6282 0.4190
H -1.9394 -0.1922 -2.3595
H -2.6037 1.5953 -0.0219
H 0.7415 0.1394 -1.6505
C 0.5613 -1.4891 0.5512
H -2.4681 2.3884 -2.3434
C -0.6329 2.3780 -1.1371
C 2.2204 -1.4665 2.7916
H -1.3526 -1.6715 -0.3881
O -2.2143 0.7622 -0.3125
C -0.3205 -1.4533 -0.6647
H -0.3094 1.0123 0.4489
H 3.8476 -1.7273 1.4230
C 2.7787 -1.6172 1.5293
H 2.3755 -1.7556 -0.5656
H 0.4340 -1.2188 3.9455
H -1.0399 -1.2278 1.9518
C 0.8492 -1.3301 2.9550
C -0.2904 -0.1010 -1.3842
H -0.0033 -2.2066 -1.3859
C -1.5923 2.9572 -2.0662
H 0.3970 2.7151 -1.1793
SMILES: O[C@H]([C@H]1CO1)[C@H](O)Cc1ccc(Cl)cc1

32
C14H14ClNO2
C 0.5496 1.7956 3.3942
H 0.8326 0.8383 -0.6980
H 1.6959 -1.7619 2.4241
H 0.2307 2.7869 3.6798
O 2.2341 -0.6557 -0.3966
C 0.0713 1.1964 2.2364
H 2.5634 -0.7030 4.4897
C 0.8830 -0.2516 -0.5905
H -4.1478 -1.3245 -2.2875
H -0.6325 1.7338 1.6136
C -0.8859 -0.4334 -2.3531
C 0.4761 -0.0875 1.8667
N -3.4570 0.4484 -3.0630
Cl 2.0565 1.8436 5.6340
H 0.4937 -1.9652 -1.8024
C -2.0095 -1.2132 -2.1050
C -3.2610 -0.7321 -2.4723
O 1.4122 -0.4856 -2.9190
H 0.0293 -1.7831 0.6373
H 2.2823 -0.5654 -2.5151
H -2.5414 2.1350 -3.7959
H -1.9187 -2.1849 -1.6379
C -2.3689 1.1844 -3.3081
H 2.5651 -0.2359 0.4018
C 1.3769 -0.7626 2.6905
C 1.4500 1.1017 4.1929
H -0.2321 1.4232 -3.2173
C 0.0023 -0.6935 0.5749
H -1.0263 -0.3908 0.3768
C 0.4854 -0.8756 -1.9269
C -1.0772 0.7948 -2.9775
C 1.8679 -0.1765 3.8532
SMILES: O[C@H](Cc1ccc(Cl)cc1)[C@H](O)c1ccncc1

32
C14H14ClNO2
H 1.1760 -3.5921 3.3935
H -1.8213 4.2795 0.3854
C 1.2696 -2.6759 1.4537
C 1.8309 -1.6421 0.7155
H 0.5275 -2.3089 -2.1214
H 3.6422 -0.3181 3.2470
H 0.5974 -3.3782 0.9851
C -1.2815 2.2042 0.1859
O 0.4379 -0.1018 -2.3339
H 3.1882 0.0325 0.8430
C -0.6800 -0.2153 -0.1681
C 0.6444 -0.1676 -0.9287
C 1.5997 -2.7921 2.8000
C 2.7053 -0.7792 1.3715
C -2.0019 3.3479 -0.1300
C -2.9706 3.2849 -1.1245
C -1.5165 0.9954 -0.4730
H -3.9922 2.0662 -2.5579
Cl -3.8686 4.7080 -1.5288
H -0.2120 0.5842 -2.5129
O 0.8256 -2.5546 -1.2400
C 1.4975 -1.4226 -0.7322
C -3.2302 2.0985 -1.7937
H 2.4286 -1.2599 -1.2868
C -2.5001 0.9606 -1.4615
H -0.4655 -0.2634 0.9002
H 1.2219 0.7014 -0.5938
C 2.9655 -0.9785 2.7202
H -1.2083 -1.1274 -0.4458
H -0.5289 2.2500 0.9628
H -2.7077 0.0296 -1.9734
N 2.4272 -1.9652 3.4425
SMILES: O[C@@H](Cc1ccc(Cl)cc1)[C@H](O)c1ccncc1